## Isomers, computed (gas phase, 298.15 K)

### C12H20FNO3 (±1.1 kJ/mol)

isomer: enthalpy above the lowest of these (kJ/mol)
- CCO[C@H]1OC[C@H]2[C@H](CC[C@H]2NC(C)=O)[C@@H]1F: 0
- CCO[C@H]1OC[C@H]2[C@@H](CC[C@@H]2NC(C)=O)[C@H]1F: 5
- CCO[C@H]1OC[C@H]2[C@H](CC[C@H]2NC(C)=O)[C@H]1F: 7
- CCO[C@H]1OC[C@H]2[C@@H](CC[C@H]2NC(C)=O)[C@H]1F: 9

### C15H24ClN3O2 (±1.3 kJ/mol)

- CNC1(/C=N/c2cnoc2OC[C@H](Cl)C(C)C)CCCC1: 0
- CNC1(/C=N\c2cnoc2OC[C@H](Cl)C(C)C)CCCC1: 26

### C15H11FN2 (±3 kJ/mol)

- Fc1ccc(-c2ccc(-c3ccncc3)[nH]2)cc1: 0
- Fc1ccc(Cc2cccc3ccnnc23)cc1: 78
- N#Cc1ccc(N2C[C@H]2c2ccc(F)cc2)cc1: 122

### C7H9F3 (±0.8 kJ/mol)

- FC(F)[C@H]1C=CCC[C@@H]1F: 0
- FC(F)[C@H]1C=CCC[C@H]1F: 1

### C9H8FNO2 (±1 kJ/mol)

- O=[N+]([O-])[C@H]1C[C@@H]1c1ccc(F)cc1: 0
- O=[N+]([O-])[C@H]1C[C@H]1c1ccc(F)cc1: 7

### C7H11ClO (±0.8 kJ/mol)

- CC(=O)C/C=C/CCCl: 0
- CC(=O)C/C=C\CCCl: 3

### C2H4O4 (±1.2 kJ/mol)

- O=C(O)COO: 0
- O[C@H]1OCOO1: 61

### C5H5ClF4O (±0.9 kJ/mol)

- F[C@H]1C[C@](Cl)(C(F)(F)F)CO1: 0
- F[C@H]1C[C@@](Cl)(C(F)(F)F)CO1: 0